Heats of reaction (computed, isolated molecules, 298.15 K, machine-learned potential, ±0.02 eV):

reaction: type; heat of reaction (eV); Gibbs energy of reaction (eV); log10 K
CC(C)(S)CCl + chlorine (ClCl) -> CC(S)(CCl)CCl + hydrogen chloride (Cl): chlorination of a saturated carbon; -1.139; -1.118; 18.9
CC(C)(S)CCl + water (O) -> CC(C)(S)CO + hydrogen chloride (Cl): exchange of chlorine for hydroxyl; 0.201; 0.233; -3.9
CC(C)(S)CCl + chlorine (ClCl) -> CC(C)(S)C(Cl)Cl + hydrogen chloride (Cl): chlorination of a saturated carbon; -1.135; -1.095; 18.5
CC(C)(S)CCl + methane (C) -> CC(C)S + chloroethane (CCCl): exchange of groups with methane; 0.239; 0.127; -2.1
CC(C)(S)CCl + methane (C) -> ethane (CC) + CC(S)CCl: exchange of groups with methane; 0.242; 0.181; -3.1
CC(C)(S)CN + chlorine (ClCl) -> CC(S)(CN)CCl + hydrogen chloride (Cl): chlorination of a saturated carbon; -1.279; -1.261; 21.3
CC(C)(S)CN + chlorine (ClCl) -> CC(C)(S)C(N)Cl + hydrogen chloride (Cl): chlorination of a saturated carbon; -1.500; -1.459; 24.7
CC(C)(S)CN + methane (C) -> CC(C)(C)S + methylamine (CN): exchange of groups with methane; 0.236; 0.143; -2.4
CC(C)(S)CN + methane (C) -> CC(C)S + ethylamine (CCN): exchange of groups with methane; 0.279; 0.162; -2.7
CC(C)(S)CO + chlorine (ClCl) -> CC(S)(CO)CCl + hydrogen chloride (Cl): chlorination of a saturated carbon; -1.202; -1.185; 20.0
CC(C)(S)CO + methane (C) -> CC(C)(C)S + methanol (CO): exchange of groups with methane; 0.325; 0.226; -3.8
CC(C)(S)CO -> CC(C)(S)C=O + hydrogen ([H][H]): loss of hydrogen from the alcohol; 0.801; 0.402; -6.8
CC(C)(S)CO + chlorine (ClCl) -> CC(C)(S)C(O)Cl + hydrogen chloride (Cl): chlorination of a saturated carbon; -1.482; -1.438; 24.3
CC(C)(S)CO + methane (C) -> ethane (CC) + CC(S)CO: exchange of groups with methane; 0.237; 0.181; -3.1